# Calculated conformers (gas phase, atoms numbered as in the SMILES, hydrogens last, from a machine-learned potential, ±0.1 kcal/mol)

## CN(c1ccns1)[C@@H]1CNCc2ccccc21

conformer,shape,relative energy (kcal/mol)
1,C1-N2-C3-C4 -168°; C1-N2-C8-C9 78°,0.00
2,C1-N2-C3-C4 12°; C1-N2-C8-C9 65°,0.37
3,C1-N2-C3-C4 12°; C1-N2-C8-C9 73°,0.75
4,C1-N2-C3-C4 -7°; C1-N2-C8-C9 -78°,1.07
5,C1-N2-C3-C4 -168°; C1-N2-C8-C9 79°,1.10

## CN(c1ccoc1)[C@@H]1CCCc2cc(F)ccc21

conformer,shape,relative energy (kcal/mol)
1,C1-N2-C3-C4 -179°; C1-N2-C8-C9 61°,0.00
2,C1-N2-C3-C4 178°; C1-N2-C8-C9 -78°,0.44
3,C1-N2-C3-C4 29°; C1-N2-C8-C9 63°,1.10
4,C1-N2-C3-C4 -21°; C1-N2-C8-C9 -74°,1.54